Computed reaction energies (isolated molecules, 298.15 K, ±4 kJ/mol)

| reaction | type | heat of reaction (kJ/mol) | Gibbs energy of reaction (kJ/mol) |
| --- | --- | --- | --- |
| COC(=O)CC=Cc1cccc(C2CC2)c1 + Br (hydrogen bromide) → COC(=O)CCC(Br)c1cccc(C2CC2)c1 | addition of hydrogen bromide to the C=C bond | -63.9 | -16.0 |
| COC(=O)CC=Cc1cccc(C2CC2)c1 + Cl (hydrogen chloride) → COC(=O)CCC(Cl)c1cccc(C2CC2)c1 | addition of hydrogen chloride to the C=C bond | -58.1 | -9.7 |
| COC(=O)CC=Cc1cccc(C2CC2)c1 + Br (hydrogen bromide) → COC(=O)CC(Br)Cc1cccc(C2CC2)c1 | addition of hydrogen bromide to the C=C bond | -67.1 | -17.8 |
| COC(=O)CC=Cc1cccc(C2CC2)c1 + O (water) → COC(=O)CCC(O)c1cccc(C2CC2)c1 | addition of water to the C=C bond | -36.7 | 15.1 |
| COC(=O)CC=Cc1cccc(C2CC2)c1 + ClCl (chlorine) → COC(=O)CC=Cc1cccc(C2CC2Cl)c1 + Cl (hydrogen chloride) | chlorination of a saturated carbon | -117.6 | -114.6 |
| COC(=O)CC=Cc1cccc(C2CC2)c1 + [H][H] (hydrogen) → COC(=O)CC=Cc1cccc(C(C)C)c1 | opening of the three-membered ring with hydrogen | -153.2 | -120.2 |
| COC(=O)CC=Cc1cccc(C2CC2)c1 + [H][H] (hydrogen) → CCCc1cccc(C=CCC(=O)OC)c1 | opening of the three-membered ring with hydrogen | -149.2 | -118.2 |
| COC(=O)CC=Cc1cccc(C2CC2)c1 + O (water) → COC(=O)CC(O)Cc1cccc(C2CC2)c1 | addition of water to the C=C bond | -43.1 | 7.3 |